# Calculated binding of pairs of molecules (isolated molecules, best geometry found, against the relaxed molecules far apart, ±0.4 kJ/mol)

{"pair": "NCBCCF with thiophene (c1ccsc1)", "interaction_energy_kj_per_mol": -20.2}
{"pair": "O=C=NCCF with ethanol (CCO)", "interaction_energy_kj_per_mol": -21.1}